# Bonds broken and formed (computed, isolated molecules, 298.15 K, bond dissociation enthalpies in kJ/mol, ±1.9 kJ/mol)

Brc1ccon1 + [H][H] → Br + c1cnoc1: ΔH -71.9 kJ/mol
  broken: Br-C in Brc1ccon1 347.7, H-H in [H][H] 435.4
  formed: Br-H in Br 364.7, C-H in c1cnoc1 490.3

CSCNC(=O)CCF + Cl → CSCNC(=O)CC(F)Cl + [H][H]: ΔH 56.1 kJ/mol
  broken: C-H in CSCNC(=O)CCF 420.5, Cl-H in Cl 431.1
  formed: C-Cl in CSCNC(=O)CC(F)Cl 360.1, H-H in [H][H] 435.4